**Computed conformers (isolated molecules, atoms numbered as in the SMILES, hydrogens last, ±0.4 kJ/mol)**

C[C@]1(NC(=O)Nc2ccns2)SC[C@H]2CCS[C@@H]21

conformer	shape	ΔE (kJ/mol)
1	C1-C2-N3-C4 172°; C2-N3-C4-O5 -149°; N3-C4-N6-C7 178°; C4-N6-C7-C8 -178°	0.00
2	C1-C2-N3-C4 -173°; C2-N3-C4-O5 -13°; N3-C4-N6-C7 175°; C4-N6-C7-C8 -177°	5.91
3	C1-C2-N3-C4 69°; C2-N3-C4-O5 -6°; N3-C4-N6-C7 179°; C4-N6-C7-C8 -178°	7.19

C[C@]1(NC(=O)Nc2ccns2)SC[C@@H]2CCS[C@H]21

conformer	shape	ΔE (kJ/mol)
1	C1-C2-N3-C4 -52°; C2-N3-C4-O5 144°; N3-C4-N6-C7 -179°; C4-N6-C7-C8 179°	0.00
2	C1-C2-N3-C4 -62°; C2-N3-C4-O5 -5°; N3-C4-N6-C7 178°; C4-N6-C7-C8 -179°	3.44
3	C1-C2-N3-C4 -63°; C2-N3-C4-O5 0°; N3-C4-N6-C7 24°; C4-N6-C7-C8 -178°	8.15
4	C1-C2-N3-C4 -52°; C2-N3-C4-O5 144°; N3-C4-N6-C7 180°; C4-N6-C7-C8 0°	9.38

C[C@]1(NC(=O)Nc2ccns2)SC[C@@H]2CCS[C@@H]21

conformer	shape	ΔE (kJ/mol)
1	C1-C2-N3-C4 -52°; C2-N3-C4-O5 144°; N3-C4-N6-C7 -179°; C4-N6-C7-C8 178°	0.00
2	C1-C2-N3-C4 58°; C2-N3-C4-O5 9°; N3-C4-N6-C7 -177°; C4-N6-C7-C8 179°	3.71
3	C1-C2-N3-C4 61°; C2-N3-C4-O5 2°; N3-C4-N6-C7 -28°; C4-N6-C7-C8 -177°	8.95
4	C1-C2-N3-C4 57°; C2-N3-C4-O5 9°; N3-C4-N6-C7 -178°; C4-N6-C7-C8 -4°	13.49

N[C@H]1CO[C@H](CO)C1

conformer	shape	ΔE (kJ/mol)
1	H9-N1-C2-C3 63°; O4-C5-C6-O7 -57°; C5-C6-O7-H17 53°	0.00
2	H9-N1-C2-C3 -51°; O4-C5-C6-O7 -56°; C5-C6-O7-H17 58°	1.84
3	H9-N1-C2-C3 74°; O4-C5-C6-O7 -61°; C5-C6-O7-H17 55°	2.34
4	H9-N1-C2-C3 63°; O4-C5-C6-O7 60°; C5-C6-O7-H17 -51°	3.54
5	H9-N1-C2-C3 -172°; O4-C5-C6-O7 55°; C5-C6-O7-H17 -49°; hydrogen bond O7-H···O4 2.25 Å	5.19

19
N[C@H]1CO[C@H](CO)C1 conformer 1, 0.00 kJ/mol
N 1.374 1.773 0.719
C 0.677 1.214 -0.440
C 1.353 -0.088 -0.863
O 0.688 -1.152 -0.183
C -0.368 -0.622 0.627
C -1.487 -1.640 0.614
O -1.922 -1.925 -0.700
C -0.697 0.720 -0.006
H 2.327 2.010 0.478
H 0.925 2.629 1.017
H 0.615 1.906 -1.285
H 1.260 -0.249 -1.938
H 2.410 -0.094 -0.594
H -0.007 -0.483 1.650
H -2.347 -1.252 1.159
H -1.146 -2.550 1.115
H -1.129 -2.166 -1.188
H -1.182 1.403 0.690
H -1.344 0.567 -0.870

19
N[C@H]1CO[C@H](CO)C1 conformer 2, 1.84 kJ/mol
N -2.413 -0.137 -0.407
C -1.137 0.353 -0.919
C -0.489 1.449 -0.081
O 0.144 0.774 1.008
C 0.391 -0.596 0.644
C 1.862 -0.881 0.866
O 2.676 0.021 0.144
C -0.073 -0.732 -0.803
H -2.320 -0.389 0.570
H -3.109 0.597 -0.445
H -1.285 0.675 -1.949
H -1.210 2.155 0.331
H 0.256 1.996 -0.667
H -0.196 -1.237 1.310
H 2.083 -0.830 1.936
H 2.103 -1.883 0.514
H 2.425 0.898 0.445
H 0.762 -0.514 -1.469
H -0.470 -1.719 -1.025

19
N[C@H]1CO[C@H](CO)C1 conformer 3, 2.34 kJ/mol
N -0.684 2.485 0.292
C -0.652 1.030 0.211
C -0.916 0.526 -1.199
O -0.388 -0.790 -1.203
C 0.838 -0.758 -0.458
C 0.939 -2.081 0.267
O -0.145 -2.263 1.157
C 0.747 0.471 0.463
H -1.635 2.823 0.227
H -0.337 2.788 1.193
H -1.359 0.541 0.889
H -0.391 1.165 -1.917
H -1.969 0.465 -1.469
H 1.677 -0.664 -1.155
H 0.981 -2.890 -0.468
H 1.850 -2.109 0.863
H -0.938 -2.161 0.624
H 1.481 1.225 0.178
H 0.901 0.199 1.505

19
N[C@H]1CO[C@H](CO)C1 conformer 4, 3.54 kJ/mol
N -1.661 1.075 1.238
C -0.567 0.121 1.406
C -0.898 -1.176 0.672
O -0.380 -1.056 -0.651
C 0.301 0.197 -0.794
C 1.487 -0.039 -1.695
O 1.089 -0.516 -2.964
C 0.647 0.613 0.625
H -2.511 0.717 1.654
H -1.446 1.943 1.711
H -0.322 -0.082 2.453
H -0.426 -2.033 1.156
H -1.975 -1.345 0.625
H -0.379 0.918 -1.253
H 2.021 0.896 -1.862
H 2.166 -0.747 -1.207
H 0.507 -1.264 -2.801
H 1.547 0.092 0.961
H 0.801 1.686 0.728